Isomers (calculated, gas phase, 298.15 K, from a machine-learned potential, ±0.2 kcal/mol)

C5H10BrNO:

isomer: ΔH relative to the lowest isomer listed (kcal/mol)
N[C@@H](Br)CC[C@@H]1CO1: 0.0
N[C@@H](Br)CC[C@H]1CO1: 0.1

C6H10N2O2:

CC(=O)N/C=N/C[C@@H]1CO1: 0.0
CC(=O)N/C=N\C[C@@H]1CO1: 1.0

C10H21NSi:

C/N=C(\C[Si](C)(C)C)C1CCC1: 0.0
C/N=C(/C[Si](C)(C)C)C1CCC1: 2.2

C12H17F3N4OS:

O[C@@H](NC[C@H]1CCCCCS1)c1cnnc(C(F)(F)F)n1: 0.0
O[C@@H](NC[C@@H]1CCCCCS1)c1cnnc(C(F)(F)F)n1: 2.3